**Enthalpies of isomers, computed (isolated molecules, 298.15 K)**

C6H4N4O (±0.5 kcal/mol)

isomer: ΔH relative to the lowest isomer listed (kcal/mol)
N#Cc1ccnc(C(N)=O)n1: 1.2
N#Cc1cnc(C(N)=O)nc1: 0.0
C#Cc1nnncc1/C=N/O: 124.1
O/N=C\C#Cc1ccnnn1: 124.6

C11H11FO3 (±0.7 kcal/mol)

O=C(CO)CCC(=O)c1ccc(F)cc1: 6.2
CC(=O)OCC(=O)Cc1ccc(F)cc1: 0.0
O=C(Cc1ccc(F)cc1)OC[C@@H]1CO1: 28.8
O=C(CCF)C(=O)COc1ccccc1: 27.4
O=C(CF)CCC(=O)Oc1ccccc1: 4.0

C9H10O2 (±0.5 kcal/mol)

COC(=O)c1cccc(C)c1: 0.0
C=CC(=O)CCC(=O)C#CC: 63.2
O=COCCc1ccccc1: 7.1
O=C(O)C1=C[C@@H]2C=CC[C@H]1C2: 16.9

C6H15NSi (±0.18 kcal/mol)

CC(C)(C)/C=N\C[SiH3]: 7.0
CC(C)(C)/C=N/C[SiH3]: 0.0

C11H16O2 (±0.6 kcal/mol)

CC(=O)C[C@@H]1C=CCC[C@H]1C(C)=O: 5.0
CC(=O)[C@@H]1C[C@@H](C2CC2)CCC1=O: 15.8
C=C(C)/C(O)=C/C(=O)CC1CCC1: 28.0
C=C(C)[C@@H]1CC[C@@H](CC(C)=O)C1=O: 7.9
CC(C)COCOc1ccccc1: 13.1
C=C[C@@H](O/C=C/C(C)=O)C1CCC1: 51.7
CC(C)c1cc(O)ccc1CCO: 0.0
CC(=O)Cc1ccc(C(C)(C)C)o1: 5.8
CC#CCC(=O)O[C@@H](C)CC1CC1: 48.5
CO[C@H]1CC[C@H](c2ccco2)CC1: 20.0
O=C(/C=C/[C@@H](O)C1CC1)C1CCC1: 54.7
CC(C)(C)CC(=O)Cc1ccco1: 11.9

C5H6BrNO (±0.18 kcal/mol)

NC(=O)[C@@H]1[C@H]2[C@@H](Br)[C@@H]12: 0.0
NC(=O)[C@@H]1[C@H]2[C@H](Br)[C@@H]12: 3.1